**Calculated reaction enthalpies from bond strengths (gas phase, 298.15 K, bond dissociation enthalpies in kcal/mol, machine-learned potential, ±0.6 kcal/mol)**

O=[N+]([O-])CC(O)CC1CC1 + N (ammonia) → NCC(O)C[N+](=O)[O-] + C1CC1 (cyclopropane)
Broken: C-C in O=[N+]([O-])CC(O)CC1CC1 99.8, N-H in N (ammonia) 107.2
Formed: C-N in NCC(O)C[N+](=O)[O-] 88.5, C-H in C1CC1 (cyclopropane) 108.7
ΔH = 207.0 - 197.2 = 9.8 kcal/mol

C=COC(C=Cc1ccc([N+](=O)[O-])cc1)B(O)O + N (ammonia) → C=CN + O=[N+]([O-])c1ccc(C=CC(O)B(O)O)cc1
Broken: C-O in C=COC(C=Cc1ccc([N+](=O)[O-])cc1)B(O)O 97.7, N-H in N (ammonia) 107.2
Formed: C-N in C=CN 102.1, O-H in O=[N+]([O-])c1ccc(C=CC(O)B(O)O)cc1 103.0
ΔH = 204.9 - 205.1 = -0.2 kcal/mol